Reaction enthalpies from bond strengths, calculated (isolated molecules, 298.15 K, bond dissociation enthalpies in kJ/mol, ±2 kJ/mol)

CC(OS(C)(=O)=O)c1ccco1 + Br → CBr + CS(=O)(=O)OCc1ccco1
Broken: C-C in CC(OS(C)(=O)=O)c1ccco1 340, Br-H in Br 365
Formed: C-Br in CBr 294, C-H in CS(=O)(=O)OCc1ccco1 367
ΔH = 705 - 661 = 44 kJ/mol